Calculated reaction thermochemistry (isolated molecules, 298.15 K, from a machine-learned potential, ±3 kJ/mol)

| reaction | reaction enthalpy (kJ/mol) |
| --- | --- |
| CNS(=O)(=O)c1cccc(S)c1 + chlorine, ClCl → CNS(=O)(=O)c1cc(S)cc(Cl)c1 + hydrogen chloride, Cl | -115 |